Calculated conformers of CC(=O)Oc1c[nH]c(N(C)C)n1 (gas phase, atoms numbered as in the SMILES, hydrogens last, ±0.4 kJ/mol)

| conformer | shape | energy above the lowest (kJ/mol) |
| --- | --- | --- |
| 1 | C1-C2-O4-C5 179°; C2-O4-C5-C6 0°; N7-C8-N9-C10 -27° | 0.00 |
| 2 | C1-C2-O4-C5 174°; C2-O4-C5-C6 103°; N7-C8-N9-C10 -24° | 6.70 |
| 3 | C1-C2-O4-C5 -174°; C2-O4-C5-C6 -103°; N7-C8-N9-C10 -27° | 7.39 |
| 4 | C1-C2-O4-C5 7°; C2-O4-C5-C6 -118°; N7-C8-N9-C10 -25° | 15.19 |
| 5 | C1-C2-O4-C5 6°; C2-O4-C5-C6 -115°; N7-C8-N9-C10 167° | 15.91 |